Enthalpies of isomers of C17H23N3O2S, calculated (gas phase, 298.15 K, from a machine-learned potential, ±0.014 eV)

isomer,relative enthalpy (eV)
O=S(=O)(N[C@H]1CC[C@H]2CCCC[C@@H]2C1)c1ccc2n[nH]cc2c1,0.000
O=S(=O)(N[C@H]1CC[C@@H]2CCCC[C@H]2C1)c1ccc2n[nH]cc2c1,0.026
O=S(=O)(N[C@H]1CC[C@H]2CCCC[C@H]2C1)c1ccc2n[nH]cc2c1,0.214
O=S(=O)(N[C@H]1CC[C@@H]2CCCC[C@@H]2C1)c1ccc2n[nH]cc2c1,0.396